## Geometry (calculated, isolated molecules, Å, at the energy minimum)

### C=C(C)[C@@](N)(C#N)CC, C7H12N2

Rotational constants (GHz): 1.837, 1.467, 1.293

21
C=C(C)[C@@](N)(C#N)CC C7H12N2
C 1.823 1.050 -0.602
C 0.714 0.826 0.104
C 0.605 1.183 1.558
C -0.530 0.203 -0.512
N -1.611 1.189 -0.456
C -0.265 -0.210 -1.912
N -0.116 -0.533 -3.014
C -0.985 -1.044 0.263
C 0.065 -2.140 0.331
H 2.684 1.507 -0.135
H 1.902 0.785 -1.647
H 0.565 0.286 2.179
H 1.467 1.767 1.868
H -0.302 1.753 1.749
H -1.382 1.987 -1.035
H -2.465 0.786 -0.822
H -1.890 -1.420 -0.221
H -1.273 -0.711 1.259
H 0.956 -1.800 0.857
H -0.329 -3.009 0.855
H 0.366 -2.456 -0.667

### COC(=O)C(C)(C)CF, C6H11FO2

Rotational constants (GHz): 3.092, 1.015, 0.923

20
COC(=O)C(C)(C)CF C6H11FO2
C -0.107 2.948 0.381
O 0.344 1.589 0.389
C -0.528 0.711 -0.126
O -1.608 1.030 -0.559
C 0.009 -0.705 -0.097
C 0.298 -1.120 1.347
C 1.284 -0.788 -0.939
C -1.071 -1.597 -0.692
F -0.628 -2.914 -0.687
H 0.700 3.525 0.817
H -1.015 3.048 0.970
H -0.307 3.273 -0.637
H 1.077 -0.493 1.774
H 0.629 -2.156 1.365
H -0.596 -1.033 1.965
H 1.623 -1.821 -0.978
H 1.102 -0.448 -1.959
H 2.069 -0.174 -0.504
H -1.987 -1.551 -0.106
H -1.289 -1.322 -1.722